Bond strengths (calculated, gas phase, 298.15 K, ±0.5 kcal/mol)

CN(C)c1ccncc1C(N)=O:

bond: radicals formed, bond dissociation enthalpy (kcal/mol)
- C-N: [CH3] (methyl radical) + C[N]c1ccncc1C(N)=O, 70.8
- C-N: C[N]C + NC(=O)c1[c]ccnc1, 94.0
- C-C: CN(C)c1[c]cncc1 + N[C]=O, 97.7
- C-N: CN(C)c1ccncc1[C]=O + [NH2] (amino radical), 98.1
- C-H: [CH2]N(C)c1ccncc1C(N)=O + [H] (hydrogen atom), 92.3
- C-H: CN(C)c1[c]cncc1C(N)=O + [H] (hydrogen atom), 112.4
- C-H: CN(C)c1c[c]ncc1C(N)=O + [H] (hydrogen atom), 107.3
- C-H: CN(C)c1ccn[c]c1C(N)=O + [H] (hydrogen atom), 106.5
- N-H: CN(C)c1ccncc1C([NH])=O + [H] (hydrogen atom), 112.9

CCC(=O)OCC=O:

- C-C: [CH3] (methyl radical) + [CH2]C(=O)OCC=O, 86.9
- C-C: [CH2]C (ethyl radical) + O=[C]OCC=O, 95.5
- C-O: CC[C]=O + [O]CC=O, 100.1
- C-O: CCC([O])=O + [CH2]C=O, 80.2
- C-C: [CH2]OC(=O)CC + [CH]=O (formyl radical), 81.0
- C-H: [CH2]CC(=O)OCC=O + [H] (hydrogen atom), 101.9
- C-H: C[CH]C(=O)OCC=O + [H] (hydrogen atom), 93.8
- C-H: CCC(=O)O[CH]C=O + [H] (hydrogen atom), 88.7
- C-H: CCC(=O)OC[C]=O + [H] (hydrogen atom), 89.5

COCCCc1ccccc1:

- C-O: [CH3] (methyl radical) + [O]CCCc1ccccc1, 84.1
- C-O: C[O] (methoxy radical) + [CH2]CCc1ccccc1, 86.9
- C-C: [CH2]OC + [CH2]Cc1ccccc1, 88.0
- C-C: [CH2]COC + [CH2]c1ccccc1 (benzyl radical), 79.0
- C-C: [CH2]CCOC + [c]1ccccc1 (phenyl radical), 103.7
- C-H: [CH2]OCCCc1ccccc1 + [H] (hydrogen atom), 96.6
- C-H: CO[CH]CCc1ccccc1 + [H] (hydrogen atom), 95.4
- C-H: COC[CH]Cc1ccccc1 + [H] (hydrogen atom), 100.4
- C-H: COCC[CH]c1ccccc1 + [H] (hydrogen atom), 89.3
- C-H: COCCCc1[c]cccc1 + [H] (hydrogen atom), 113.0
- C-H: COCCCc1c[c]ccc1 + [H] (hydrogen atom), 112.3
- C-H: COCCCc1cc[c]cc1 + [H] (hydrogen atom), 112.8